Computed positions (Å) and forces (eV/Å, ±0.009), distorted molecules. Atoms in the order of the SMILES, hydrogens last

CC(=O)N[C@H](Br)CCl

Energy above the relaxed shape: 0.614 eV

C1: at (-1.872, -0.826, -1.593); force (1.114, 2.918, 2.109)
C2: at (-0.579, -1.023, -0.827); force (1.882, -0.131, -0.050)
O3: at (0.190, -1.977, -0.993); force (-1.460, 1.326, 0.285)
N4: at (-0.191, 0.042, 0.010); force (-1.761, 0.062, 0.401)
C5: at (0.946, -0.060, 0.842); force (-2.163, 3.042, 1.451)
Br6: at (0.654, -0.923, 2.636); force (-0.226, 0.071, -0.268)
C7: at (1.443, 1.390, 1.183); force (1.212, -3.336, -0.648)
Cl8: at (1.995, 2.114, -0.275); force (0.372, 0.891, -1.197)
H9: at (-2.253, -1.753, -1.674); force (-1.683, -3.025, -0.421)
H10: at (-1.661, -0.436, -2.564); force (0.144, 0.388, -0.554)
H11: at (-2.550, -0.145, -1.013); force (0.488, -0.651, -0.775)
H12: at (-0.919, 0.752, 0.299); force (1.291, -1.384, -0.617)
H13: at (1.649, -0.675, 0.432); force (1.846, -1.308, -1.182)
H14: at (0.754, 1.991, 1.665); force (-1.626, 0.974, 0.834)
H15: at (2.294, 1.242, 1.804); force (0.570, 0.162, 0.632)

O[C@@H](Cc1ccccc1)[C@H](O)[SiH3]

Energy above the relaxed shape: 0.624 eV

O1: at (-1.688, 0.739, -0.866); force (-0.698, -2.191, -0.441)
C2: at (-0.894, -0.488, -0.884); force (2.440, 1.825, -1.274)
C3: at (-0.030, -0.653, 0.378); force (-2.673, 1.686, 1.656)
C4: at (0.760, 0.600, 0.730); force (-0.256, -0.913, -0.706)
C5: at (1.979, 0.820, 0.109); force (0.553, 1.177, 0.240)
C6: at (2.706, 1.987, 0.342); force (-1.983, -0.541, 1.133)
C7: at (2.160, 2.904, 1.239); force (2.422, 3.281, 0.178)
C8: at (0.958, 2.758, 1.862); force (-0.196, -2.311, -0.834)
C9: at (0.280, 1.558, 1.587); force (-2.005, 0.682, 1.499)
C10: at (-1.806, -1.628, -1.188); force (-0.365, 0.109, -0.804)
O11: at (-2.816, -1.705, -0.207); force (-0.518, -0.075, 0.313)
Si12: at (-0.956, -3.334, -1.301); force (-0.824, 0.896, -0.695)
H13: at (-1.207, 1.454, -0.495); force (0.917, 0.733, 0.551)
H14: at (-0.132, -0.387, -1.741); force (-1.095, -0.171, 0.816)
H15: at (-0.790, -0.866, 1.203); force (1.192, 0.087, -0.761)
H16: at (0.621, -1.464, 0.269); force (0.905, -1.316, -0.187)
H17: at (2.376, 0.118, -0.563); force (0.357, -0.975, -0.758)
H18: at (3.641, 2.156, -0.086); force (1.239, 0.210, -0.688)
H19: at (2.728, 3.893, 1.474); force (-0.819, -1.929, -0.567)
H20: at (0.602, 3.442, 2.573); force (-0.466, 0.815, 0.632)
H21: at (-0.704, 1.389, 2.096); force (0.958, 0.042, -0.524)
H22: at (-2.249, -1.374, -2.191); force (0.221, -0.389, 0.645)
H23: at (-3.180, -0.815, -0.119); force (0.032, -0.109, -0.016)
H24: at (-0.565, -3.771, 0.003); force (0.354, -0.307, 0.749)
H25: at (0.165, -3.157, -2.217); force (0.405, -0.092, -0.114)
H26: at (-1.922, -4.255, -1.896); force (-0.095, -0.220, -0.040)

C=C[C@H](N)C[C@H](C=C)c1ccc(C#N)cc1

Energy above the relaxed shape: 0.280 eV

C1: at (0.671, 3.183, -2.245); force (-1.550, -6.263, 2.168)
C2: at (-0.428, 2.754, -1.532); force (1.433, 1.376, -1.089)
C3: at (-0.732, 1.353, -1.084); force (0.215, 0.026, -0.160)
N4: at (-1.978, 0.826, -1.655); force (0.003, 0.045, -0.012)
C5: at (-0.808, 1.283, 0.438); force (-0.009, 0.045, 0.012)
C6: at (-1.072, -0.125, 0.977); force (0.008, -0.015, -0.040)
C7: at (-1.218, -0.173, 2.473); force (-0.001, -0.020, 0.011)
C8: at (-1.086, 0.850, 3.316); force (0.000, 0.008, 0.018)
C9: at (0.010, -1.083, 0.520); force (0.007, 0.015, 0.029)
C10: at (-0.230, -1.975, -0.524); force (0.004, -0.003, -0.007)
C11: at (0.769, -2.827, -0.976); force (0.028, 0.008, 0.011)
C12: at (2.031, -2.788, -0.381); force (-0.028, 0.002, -0.003)
C13: at (3.070, -3.661, -0.845); force (-0.011, 0.005, 0.006)
N14: at (3.910, -4.364, -1.221); force (0.006, -0.005, -0.002)
C15: at (2.283, -1.899, 0.667); force (0.026, 0.001, 0.000)
C16: at (1.275, -1.057, 1.110); force (-0.020, -0.010, -0.010)
H17: at (0.829, 4.122, -2.530); force (0.559, 3.635, -1.070)
H18: at (1.405, 2.367, -2.491); force (-0.558, 1.204, 0.070)
H19: at (-1.166, 3.507, -1.272); force (-0.140, -0.039, 0.089)
H20: at (0.075, 0.702, -1.427); force (0.007, -0.011, 0.006)
H21: at (-2.758, 1.405, -1.361); force (0.014, -0.007, 0.003)
H22: at (-1.942, 0.894, -2.664); force (0.004, -0.002, 0.001)
H23: at (-1.607, 1.950, 0.781); force (0.011, -0.004, -0.005)
H24: at (0.126, 1.669, 0.850); force (0.005, 0.001, -0.001)
H25: at (-2.008, -0.477, 0.538); force (-0.003, 0.001, 0.004)
H26: at (-1.446, -1.155, 2.877); force (0.004, 0.015, -0.007)
H27: at (-0.854, 1.851, 2.980); force (0.003, 0.001, -0.004)
H28: at (-1.213, 0.707, 4.380); force (-0.002, -0.001, -0.006)
H29: at (-1.203, -1.984, -0.995); force (-0.005, -0.005, -0.001)
H30: at (0.580, -3.517, -1.785); force (-0.003, -0.008, -0.011)
H31: at (3.261, -1.878, 1.125); force (-0.009, 0.000, 0.000)
H32: at (1.466, -0.377, 1.930); force (0.002, 0.001, -0.001)